Conformers, computed (gas phase, atoms numbered as in the SMILES, hydrogens last, machine-learned potential, ±0.4 kJ/mol):

**COC(=O)CC(=O)OC(=O)Cc1ccc(N)cc1**

| conformer | shape | ΔE (kJ/mol) |
| --- | --- | --- |
| 1 | C1-O2-C3-O4 0°; O2-C3-C5-C6 -52°; C3-C5-C6-O7 129°; C5-C6-O8-C9 177°; C6-O8-C9-O10 142° | 0.0 |
| 2 | C1-O2-C3-O4 -2°; O2-C3-C5-C6 -58°; C3-C5-C6-O7 131°; C5-C6-O8-C9 -54°; C6-O8-C9-O10 -10° | 1.5 |
| 3 | C1-O2-C3-O4 -2°; O2-C3-C5-C6 -169°; C3-C5-C6-O7 -138°; C5-C6-O8-C9 21°; C6-O8-C9-O10 27° | 2.9 |
| 4 | C1-O2-C3-O4 3°; O2-C3-C5-C6 72°; C3-C5-C6-O7 20°; C5-C6-O8-C9 -35°; C6-O8-C9-O10 -21° | 9.4 |
| 5 | C1-O2-C3-O4 0°; O2-C3-C5-C6 -125°; C3-C5-C6-O7 130°; C5-C6-O8-C9 -42°; C6-O8-C9-O10 -21° | 9.5 |

**CCC[C@H](O)CNC(C)=O**

| conformer | shape | ΔE (kJ/mol) |
| --- | --- | --- |
| 1 | C1-C2-C3-C4 177°; C2-C3-C4-O5 -62°; C3-C4-O5-H19 -86°; C3-C4-C6-N7 42°; C4-C6-N7-C8 68°; hydrogen bond O5-H···O10 1.85 Å | 0.0 |
| 2 | C1-C2-C3-C4 -178°; C2-C3-C4-O5 -63°; C3-C4-O5-H19 66°; C3-C4-C6-N7 -180°; C4-C6-N7-C8 107° | 3.6 |
| 3 | C1-C2-C3-C4 -179°; C2-C3-C4-O5 -64°; C3-C4-O5-H19 174°; C3-C4-C6-N7 178°; C4-C6-N7-C8 84° | 5.0 |
| 4 | C1-C2-C3-C4 81°; C2-C3-C4-O5 -60°; C3-C4-O5-H19 -156°; C3-C4-C6-N7 -158°; C4-C6-N7-C8 -73°; hydrogen bond O5-H···O10 1.84 Å | 6.0 |
| 5 | C1-C2-C3-C4 -63°; C2-C3-C4-O5 -60°; C3-C4-O5-H19 175°; C3-C4-C6-N7 177°; C4-C6-N7-C8 83° | 6.4 |